**Deprotonation enthalpies, calculated (gas phase, 298.15 K, ±0.5 kcal/mol)**

**C#CC=CSCC=C**

ion formed      atom  deprotonation enthalpy (kcal/mol)
[C-]#CC=CSCC=C  C     368.9

**C#CCC(C=C)SC=C**

ion formed         atom  deprotonation enthalpy (kcal/mol)
[C-]#CCC(C=C)SC=C  C     375.1

**C=CC(CO)SC=CO**

ion formed        atom  deprotonation enthalpy (kcal/mol)
C=CC(CO)SC=C[O-]  O     339.9